Relaxed molecules: calculated positions (pm); atoms in the order of the SMILES, hydrogens last

atom x y z
C1 168.8 -79.9 523.0
C2 182.5 -207.7 444.0
O3 233.2 -306.9 493.5
C4 134.1 -212.0 304.9
C5 77.8 -108.0 240.5
C6 32.3 -113.5 103.7
C7 -21.1 -7.7 39.6
C8 -65.3 -10.8 -98.1
C9 -115.5 96.0 -161.7
C10 -160.1 94.3 -303.9
C11 -98.9 205.5 -387.6
C12 -112.5 190.3 -536.8
O13 -44.0 300.7 -337.1
H14 64.0 -51.1 531.6
H15 221.5 1.7 473.6
H16 210.4 -95.5 621.9
H17 147.8 -307.1 254.9
H18 65.1 -13.4 292.1
H19 43.5 -207.8 51.1
H20 -31.3 86.5 92.6
H21 -55.8 -105.2 -150.8
H22 -123.1 190.5 -109.5
H23 -268.6 108.4 -310.5
H24 -139.3 -2.1 -350.9
H25 -82.8 282.0 -586.5
H26 -214.9 164.1 -563.6
H27 -48.5 108.6 -570.2

SMILES: CC(=O)/C=C/C=C/C=C/CC(C)=O

---

atom x y z
C1 -145.7 229.1 193.8
O2 -133.4 91.0 156.4
C3 -46.0 67.0 58.8
O4 19.0 153.5 4.6
C5 -40.5 -79.9 26.9
C6 60.7 -112.6 -83.4
N7 194.6 -80.8 -34.9
N8 15.8 -51.2 -207.9
C9 57.2 -259.2 -104.8
N10 55.7 -373.3 -122.6
H11 -49.9 267.2 228.1
H12 -218.9 230.9 273.6
H13 -179.6 288.0 108.9
H14 -14.5 -133.8 117.8
H15 -140.0 -111.8 -4.1
H16 264.3 -112.6 -100.8
H17 202.4 19.9 -27.0
H18 24.4 49.2 -198.6
H19 74.5 -80.8 -284.8

SMILES: COC(=O)CC(N)(N)C#N

---

atom x y z
C1 -154.6 153.5 161.5
C2 -53.7 83.7 72.8
C3 -44.2 145.6 -65.6
C4 85.2 119.8 -144.4
C5 117.6 -29.3 -153.9
C6 65.4 175.5 -285.2
C7 202.3 192.7 -78.6
O8 -97.0 -53.5 53.7
C9 -57.7 -142.3 145.6
O10 10.5 -115.8 241.7
C11 -108.6 -280.0 113.0
C12 -68.2 -379.7 218.9
F13 -119.3 -504.1 184.3
H14 -163.4 102.1 257.0
H15 -252.1 155.8 113.0
H16 -122.8 256.0 180.3
H17 43.1 80.7 122.4
H18 -130.2 110.5 -123.3
H19 -55.8 253.7 -54.8
H20 204.4 -44.1 -218.2
H21 33.9 -85.3 -195.8
H22 141.2 -71.5 -56.2
H23 -15.7 123.5 -336.6
H24 156.1 163.6 -344.6
H25 40.8 281.7 -282.0
H26 183.3 300.0 -73.5
H27 220.8 156.6 22.5
H28 293.6 177.4 -136.2
H29 -217.2 -276.1 103.5
H30 -69.4 -309.5 15.7
H31 39.9 -388.5 226.5
H32 -108.3 -352.8 316.4

SMILES: C[C@H](CC(C)(C)C)OC(=O)CCF

---

atom x y z
S1 284.8 -44.5 -98.8
C2 277.9 -71.8 73.9
C3 168.3 -95.4 146.9
C4 31.5 -103.9 90.4
C5 -85.8 -51.6 168.6
C6 -40.1 21.7 46.0
C7 -123.4 20.3 -77.2
C8 -77.4 96.0 -199.0
C9 -195.5 145.1 -119.3
H10 152.7 -46.6 -120.6
H11 375.5 -68.3 120.2
H12 180.9 -110.4 253.4
H13 11.8 -191.2 28.9
H14 -64.9 -7.3 264.9
H15 -179.1 -105.9 162.4
H16 14.3 114.0 63.2
H17 -175.1 -73.1 -95.7
H18 14.8 151.7 -190.5
H19 -96.2 53.2 -296.3
H20 -181.1 232.9 -58.2
H21 -293.6 135.3 -163.0

SMILES: S/C=C\[C@H]1C[C@@H]1C1CC1